Bond dissociation enthalpies (calculated, isolated molecules, 298.15 K, some bonds left out, ±2 kJ/mol)

COC(=O)CNC(=O)C[N+](=O)[O-]:

bond	radicals formed	bond dissociation enthalpy (kJ/mol)
C-O	[CH3] (methyl radical) + [O]C(=O)CNC(=O)C[N+](=O)[O-]	375.4
C-O	C[O] (methoxy radical) + O=[C]CNC(=O)C[N+](=O)[O-]	423.5
C-C	CO[C]=O + [CH2]NC(=O)C[N+](=O)[O-]	362.0
C-N	[CH2]C(=O)OC + [NH]C(=O)C[N+](=O)[O-]	395.5
C-N	COC(=O)C[NH] + O=[C]C[N+](=O)[O-]	416.4
C-C	COC(=O)CN[C]=O + [CH2][N+](=O)[O-]	356.7
C-H	[CH2]OC(=O)CNC(=O)C[N+](=O)[O-] + [H] (hydrogen atom)	418.6
C-H	COC(=O)[CH]NC(=O)C[N+](=O)[O-] + [H] (hydrogen atom)	358.0
N-H	COC(=O)C[N]C(=O)C[N+](=O)[O-] + [H] (hydrogen atom)	462.8
C-H	COC(=O)CNC(=O)[CH][N+](=O)[O-] + [H] (hydrogen atom)	400.6
C-N	[CH2]C(=O)NCC(=O)OC + O=[N+][O-]	231.1

O=CCC(Br)C(F)F:

bond	radicals formed	bond dissociation enthalpy (kJ/mol)
C-C	[CH]=O (formyl radical) + [CH2]C(Br)C(F)F	341.8
C-C	[CH2]C=O + FC(F)[CH]Br	347.4
C-Br	O=CC[CH]C(F)F + [Br] (bromine atom)	287.2
C-C	O=CC[CH]Br + F[CH]F	386.1
C-F	O=CCC(Br)[CH]F + [F] (fluorine atom)	490.1
C-H	O=[C]CC(Br)C(F)F + [H] (hydrogen atom)	378.3
C-H	O=C[CH]C(Br)C(F)F + [H] (hydrogen atom)	383.3
C-H	O=CC[C](Br)C(F)F + [H] (hydrogen atom)	412.9
C-H	O=CCC(Br)[C](F)F + [H] (hydrogen atom)	419.6

OCc1ccc2cccc(Br)c2c1:

bond	radicals formed	bond dissociation enthalpy (kJ/mol)
C-O	[OH] (hydroxyl radical) + [CH2]c1ccc2cccc(Br)c2c1	337.6
C-C	[CH2]O + Brc1cccc2cc[c]cc12	418.1
C-Br	OCc1ccc2ccc[c]c2c1 + [Br] (bromine atom)	344.7
O-H	[O]Cc1ccc2cccc(Br)c2c1 + [H] (hydrogen atom)	441.2
C-H	O[CH]c1ccc2cccc(Br)c2c1 + [H] (hydrogen atom)	344.1
C-H	OCc1[c]cc2cccc(Br)c2c1 + [H] (hydrogen atom)	476.0
C-H	OCc1c[c]c2cccc(Br)c2c1 + [H] (hydrogen atom)	473.1
C-H	OCc1ccc2[c]ccc(Br)c2c1 + [H] (hydrogen atom)	475.4
C-H	OCc1ccc2c[c]cc(Br)c2c1 + [H] (hydrogen atom)	472.9
C-H	OCc1ccc2cc[c]c(Br)c2c1 + [H] (hydrogen atom)	476.3
C-H	OCc1[c]c2c(Br)cccc2cc1 + [H] (hydrogen atom)	474.0

CC(C)(C)CCCCBr:

bond	radicals formed	bond dissociation enthalpy (kJ/mol)
C-C	[CH3] (methyl radical) + C[C](C)CCCCBr	363.7
C-C	C[C](C)C (tert-butyl radical) + [CH2]CCCBr	358.9
C-C	[CH2]C(C)(C)C + [CH2]CCBr	373.0
C-C	[CH2]CC(C)(C)C + [CH2]CBr	362.6
C-C	[CH2]CCC(C)(C)C + [CH2]Br	376.9
C-Br	[CH2]CCCC(C)(C)C + [Br] (bromine atom)	299.2
C-H	[CH2]C(C)(C)CCCCBr + [H] (hydrogen atom)	426.6
C-H	CC(C)(C)[CH]CCCBr + [H] (hydrogen atom)	415.7
C-H	CC(C)(C)C[CH]CCBr + [H] (hydrogen atom)	413.0
C-H	CC(C)(C)CC[CH]CBr + [H] (hydrogen atom)	401.3
C-H	CC(C)(C)CCC[CH]Br + [H] (hydrogen atom)	412.6

C=CCOCC(=O)O:

bond	radicals formed	bond dissociation enthalpy (kJ/mol)
C-C	[CH]=C (vinyl radical) + [CH2]OCC(=O)O	409.8
C-O	[CH2]C=C (allyl radical) + [O]CC(=O)O	299.3
C-O	C=CC[O] + [CH2]C(=O)O	332.8
C-C	[CH2]OCC=C + O=[C]O	364.4
C-O	C=CCOC[C]=O + [OH] (hydroxyl radical)	451.7
C-H	[CH]=CCOCC(=O)O + [H] (hydrogen atom)	468.1
C-H	C=[C]COCC(=O)O + [H] (hydrogen atom)	458.7
C-H	C=C[CH]OCC(=O)O + [H] (hydrogen atom)	342.4
C-H	C=CCO[CH]C(=O)O + [H] (hydrogen atom)	367.0
O-H	C=CCOCC([O])=O + [H] (hydrogen atom)	460.5

C#CC(O)C(=O)OCc1ccccc1:

bond	radicals formed	bond dissociation enthalpy (kJ/mol)
C-C	[C]#C + O=C([CH]O)OCc1ccccc1	442.1
C-O	C#C[CH]C(=O)OCc1ccccc1 + [OH] (hydroxyl radical)	330.4
C-C	C#C[CH]O + O=[C]OCc1ccccc1	317.0
C-O	C#CC(O)[C]=O + [O]Cc1ccccc1	426.0
C-C	C#CC(O)C(=O)O[CH2] + [c]1ccccc1 (phenyl radical)	430.7
C-H	[C]#CC(O)C(=O)OCc1ccccc1 + [H] (hydrogen atom)	557.8
C-H	C#C[C](O)C(=O)OCc1ccccc1 + [H] (hydrogen atom)	327.6
O-H	C#CC([O])C(=O)OCc1ccccc1 + [H] (hydrogen atom)	466.2
C-H	C#CC(O)C(=O)O[CH]c1ccccc1 + [H] (hydrogen atom)	365.2
C-H	C#CC(O)C(=O)OCc1[c]cccc1 + [H] (hydrogen atom)	472.8
C-H	C#CC(O)C(=O)OCc1c[c]ccc1 + [H] (hydrogen atom)	472.1
C-H	C#CC(O)C(=O)OCc1cc[c]cc1 + [H] (hydrogen atom)	472.2